**Proton affinities of OCCCOCOC(F)(F)F, computed (isolated molecules, 298.15 K, ±0.02 eV)**

ion formed,atom,proton affinity (eV)
[OH2+]CCCOCOC(F)(F)F,O,8.711
OCCC[OH+]COC(F)(F)F,O,8.702